**Bonds broken and formed, computed (gas phase, 298.15 K, bond dissociation enthalpies in kJ/mol, from a machine-learned potential, ±2 kJ/mol)**

C#Cc1ccc(B(O)O)o1 + ClCl (chlorine) -> C#Cc1oc(B(O)O)cc1Cl + Cl (hydrogen chloride): ΔH -108 kJ/mol
  broken: C-H in C#Cc1ccc(B(O)O)o1 504, Cl-Cl in ClCl (chlorine) 242
  formed: C-Cl in C#Cc1oc(B(O)O)cc1Cl 423, H-Cl in Cl (hydrogen chloride) 431